Computed heats of reaction (gas phase, 298.15 K, ±1 kcal/mol)

reaction: type, heat of reaction (kcal/mol)
FC(F)(F)c1cccc(C#Cc2cnsc2)c1 + O[N+](=O)[O-] -> O=[N+]([O-])c1c(C#Cc2cnsc2)cccc1C(F)(F)F + O: nitration of the aromatic ring with nitric acid, -20.3